Conformers, computed (isolated molecules, atoms numbered as in the SMILES, hydrogens last, machine-learned potential, ±0.1 kcal/mol)

**O=C[C@@H]1CCCC[C@H]1O**

{"conformer": "1", "shape": "O1-C2-C3-C4 129°; C7-C8-O9-H21 -175°; C2 on C3 equatorial; O9 on C8 equatorial; hydrogen bond O9-H···O1 2.14 Å", "energy_above_the_lowest_kcal_per_mol": 0.00}
{"conformer": "2", "shape": "O1-C2-C3-C4 3°; C7-C8-O9-H21 -56°; C2 on C3 equatorial; O9 on C8 equatorial", "energy_above_the_lowest_kcal_per_mol": 2.45}
{"conformer": "3", "shape": "O1-C2-C3-C4 129°; C7-C8-O9-H21 -59°; C2 on C3 axial; O9 on C8 axial", "energy_above_the_lowest_kcal_per_mol": 2.93}
{"conformer": "4", "shape": "O1-C2-C3-C4 132°; C7-C8-O9-H21 -168°; C2 on C3 axial; O9 on C8 axial", "energy_above_the_lowest_kcal_per_mol": 3.62}

**O/N=C/[C@@H]1CN[C@H]2CSC[C@H]12**

{"conformer": "1", "shape": "H12-O1-N2-C3 179°; N2-C3-C4-C5 9°", "energy_above_the_lowest_kcal_per_mol": 0.00}
{"conformer": "2", "shape": "H12-O1-N2-C3 -180°; N2-C3-C4-C5 -124°", "energy_above_the_lowest_kcal_per_mol": 0.48}
{"conformer": "3", "shape": "H12-O1-N2-C3 -179°; N2-C3-C4-C5 -124°", "energy_above_the_lowest_kcal_per_mol": 0.89}

**O/N=C\[C@@H]1CN[C@@H]2CSC[C@@H]12**

{"conformer": "1", "shape": "H12-O1-N2-C3 179°; N2-C3-C4-C5 -157°", "energy_above_the_lowest_kcal_per_mol": 0.00}
{"conformer": "2", "shape": "H12-O1-N2-C3 178°; N2-C3-C4-C5 -156°", "energy_above_the_lowest_kcal_per_mol": 0.75}
{"conformer": "3", "shape": "H12-O1-N2-C3 -180°; N2-C3-C4-C5 53°", "energy_above_the_lowest_kcal_per_mol": 0.94}
{"conformer": "4", "shape": "H12-O1-N2-C3 -180°; N2-C3-C4-C5 61°", "energy_above_the_lowest_kcal_per_mol": 2.32}

**O/N=C\[C@@H]1CN[C@H]2CSC[C@@H]12**

{"conformer": "1", "shape": "H12-O1-N2-C3 177°; N2-C3-C4-C5 -157°", "energy_above_the_lowest_kcal_per_mol": 0.00}
{"conformer": "2", "shape": "H12-O1-N2-C3 178°; N2-C3-C4-C5 -168°", "energy_above_the_lowest_kcal_per_mol": 0.36}
{"conformer": "3", "shape": "H12-O1-N2-C3 -180°; N2-C3-C4-C5 57°; hydrogen bond N6-H···O1 2.27 Å", "energy_above_the_lowest_kcal_per_mol": 0.45}
{"conformer": "4", "shape": "H12-O1-N2-C3 -179°; N2-C3-C4-C5 -71°", "energy_above_the_lowest_kcal_per_mol": 0.53}
{"conformer": "5", "shape": "H12-O1-N2-C3 177°; N2-C3-C4-C5 -140°", "energy_above_the_lowest_kcal_per_mol": 1.01}

**CC(=O)/C=C/C=N/CCl**

{"conformer": "1", "shape": "C1-C2-C4-C5 -2°; C4-C5-C6-N7 180°; C6-N7-C8-Cl9 -115°", "energy_above_the_lowest_kcal_per_mol": 0.00}
{"conformer": "2", "shape": "C1-C2-C4-C5 175°; C4-C5-C6-N7 180°; C6-N7-C8-Cl9 112°", "energy_above_the_lowest_kcal_per_mol": 0.99}
{"conformer": "3", "shape": "C1-C2-C4-C5 1°; C4-C5-C6-N7 2°; C6-N7-C8-Cl9 -114°", "energy_above_the_lowest_kcal_per_mol": 2.98}

**CC(=O)/C=C\C=N\CCl**

{"conformer": "1", "shape": "C1-C2-C4-C5 -176°; C4-C5-C6-N7 -178°; C6-N7-C8-Cl9 117°", "energy_above_the_lowest_kcal_per_mol": 0.00}
{"conformer": "2", "shape": "C1-C2-C4-C5 2°; C4-C5-C6-N7 -178°; C6-N7-C8-Cl9 116°", "energy_above_the_lowest_kcal_per_mol": 2.79}
{"conformer": "3", "shape": "C1-C2-C4-C5 77°; C4-C5-C6-N7 7°; C6-N7-C8-Cl9 111°", "energy_above_the_lowest_kcal_per_mol": 4.32}